Tautomeric equilibria (computed, isolated molecules, 298.15 K, ±0.4 kcal/mol)

{"tautomer_a": "Cc1n[nH]nc1CO", "tautomer_b": "Cc1nn[nH]c1CO", "delta_h_a_to_b_kcal_per_mol": 4.1, "delta_g_a_to_b_kcal_per_mol": 4.3, "b_at_equilibrium": "<1"}
{"tautomer_a": "Cc1[nH]nnc1CO", "tautomer_b": "Cc1nn[nH]c1CO", "delta_h_a_to_b_kcal_per_mol": 0.6, "delta_g_a_to_b_kcal_per_mol": 0.7, "b_at_equilibrium": 25}